Computed acidities of OCC1CN(F)CCO1 (gas phase, 298.15 K, ±2 kJ/mol)

ion formed	atom	deprotonation enthalpy (kJ/mol)
[O-]CC1CN(F)CCO1	O	1540.7